Enthalpies of isomers (computed, isolated molecules, 298.15 K):

**C10H14F2N4O2 (±3 kJ/mol)**

isomer: ΔH relative to the lowest isomer listed (kJ/mol)
C[C@@H](O)Cc1ncc(NC(=O)CC(F)F)c(N)n1: 0
CC(=O)[C@@H](C)c1ncc(C(C)(F)F)n1C(=O)NN: 108

**C7H15NSSi (±0.8 kJ/mol)**

C=C[C@@H](S/C=C/[SiH3])N(C)C: 0
C=C[C@@H](S/C=C\[SiH3])N(C)C: 4

**C8H10F2O2 (±0.9 kJ/mol)**

C=C[C@@H](O/C=C\[C@H]1CO1)C(F)F: 0
C=C[C@@H](O/C=C\[C@@H]1CO1)C(F)F: 2
C=C[C@@H](O/C=C/[C@H]1CO1)C(F)F: 4
C=C[C@@H](O/C=C/[C@@H]1CO1)C(F)F: 5

**C14H15F (±3 kJ/mol)**

FC[C@H]1C=C[C@@H](Cc2ccccc2)C=C1: 0
C=C[C@@H]1C=CCC[C@H]1c1ccc(F)cc1: 10
Fc1ccc([C@@H]2CCC=C2C2CC2)cc1: 40

**C6H11NO2Si (±0.8 kJ/mol)**

C=CC/C=N/OC(=O)C[SiH3]: 0
C=CC/C=N\OC(=O)C[SiH3]: 2

**C11H14O2 (±1 kJ/mol)**

COc1ccc([C@@H]2C[C@@H]2CO)cc1: 0
COc1ccc([C@@H]2C[C@H]2CO)cc1: 0

**C13H21ClF3N (±1.2 kJ/mol)**

CN[C@@]12CCC[C@H](Cl)C[C@@H](C(F)(F)F)[C@@H]1CCC2: 0
CN[C@@]12CCC[C@@H](Cl)C[C@H](C(F)(F)F)[C@H]1CCC2: 3
CN[C@@]12CCC[C@@H](Cl)C[C@@H](C(F)(F)F)[C@H]1CCC2: 12
CN[C@@]12CCC[C@H](Cl)C[C@@H](C(F)(F)F)[C@H]1CCC2: 17

**C6H11ClN2O (±0.8 kJ/mol)**

CN(C)[C@@H]1C(=O)N[C@H]1CCl: 0
CN(C)[C@@H]1C(=O)N[C@@H]1CCl: 3